Heats of reaction, calculated (gas phase, 298.15 K, ±0.02 to 0.05 eV)

{"reaction": "ON=Cc1ccsn1 + hydrogen, [H][H] = ONCc1ccsn1", "reaction_enthalpy_ev": -0.528, "gibbs_energy_of_reaction_ev": -0.163}
{"reaction": "ON=Cc1cnc[nH]1 + methane, C = C=NO + Cc1cnc[nH]1", "reaction_enthalpy_ev": 0.480, "gibbs_energy_of_reaction_ev": 0.371}
{"reaction": "ON=Cc1cnc[nH]1 + nitric acid, O[N+](=O)[O-] = O=[N+]([O-])c1ncc(C=NO)[nH]1 + water, O", "reaction_enthalpy_ev": -1.092, "gibbs_energy_of_reaction_ev": -1.035}
{"reaction": "ON=Cc1cncnc1CCCc1ccnc2ncnnc12 + chlorine, ClCl = ON=Cc1cncnc1CCC(Cl)c1ccnc2ncnnc12 + hydrogen chloride, Cl", "reaction_enthalpy_ev": -1.260, "gibbs_energy_of_reaction_ev": -1.229}
{"reaction": "ON=Cc1cncnc1CCCc1ccnc2ncnnc12 + nitric acid, O[N+](=O)[O-] = O=[N+]([O-])c1ncnc(CCCc2ccnc3ncnnc23)c1C=NO + water, O", "reaction_enthalpy_ev": -1.073, "gibbs_energy_of_reaction_ev": -0.987}